## Tautomers, computed (gas phase, 298.15 K, ±1.9 kJ/mol)

tautomer A: tautomer B, ΔH (A to B) (kJ/mol), ΔG (A to B) (kJ/mol)
O=CC(=O)C(O)OCCO: O=CC(O)C(=O)OCCO, -76.7, -76.3
O=C(CO)C(=O)OCCO: O=CC(O)C(=O)OCCO, -8.5, -4.2
O=CC(O)=C(O)OCCO: O=CC(O)C(=O)OCCO, -50.2, -48.4
O=C(OCCO)C(O)=CO: O=CC(O)C(=O)OCCO, -2.3, 0.4